Proton affinities of NC(Cl)Cc1ccc(Cl)cc1, calculated (gas phase, 298.15 K, ±0.5 kcal/mol)

ion formed: atom; proton affinity (kcal/mol)
[NH3+]C(Cl)Cc1ccc(Cl)cc1: N; 208.8